Relaxed molecules: computed positions (Å); atoms in no particular order

24
C9H12N2O
H -2.966 -0.233 2.157
H 1.328 -4.075 -1.083
H -0.563 -1.064 -1.108
C 0.172 -0.390 -0.686
H 3.458 -0.224 0.089
C 2.042 1.392 0.319
C -0.232 0.903 -0.356
N 1.002 -3.130 -0.980
C -2.419 1.222 0.829
C 1.969 -2.176 -0.851
H 2.769 2.092 0.707
H -1.729 2.340 -0.866
H -1.457 -0.408 1.586
H 0.421 2.794 0.414
C -1.672 1.315 -0.498
H -2.168 0.669 -1.222
H 0.093 -2.990 -0.583
C 1.495 -0.796 -0.515
C 0.719 1.786 0.154
N -2.401 -0.154 1.322
C 2.434 0.104 -0.018
H -3.459 1.509 0.672
O 3.148 -2.427 -1.018
H -1.983 1.942 1.533

Bonds of each atom but hydrogen, with their lengths:
C4: H3 1.083, C7 1.394, C18 1.394
C6: H11 1.081, C19 1.390, C21 1.388
C7: C4 1.394, C15 1.504, C19 1.394
N8: H2 1.005, C10 1.364, H17 1.002
C9: C15 1.526, N20 1.462, H22 1.090, H24 1.097
C10: N8 1.364, C18 1.497, O23 1.217
C15: C7 1.504, C9 1.526, H12 1.091, H16 1.090
C18: C4 1.394, C10 1.497, C21 1.392
C19: C6 1.390, C7 1.394, H14 1.083
N20: H1 1.011, C9 1.462, H13 1.013
C21: H5 1.081, C6 1.388, C18 1.392
O23: C10 1.217

Double bond: C10=O23
Aromatic bonds: C4:C7, C4:C18, C6:C19, C6:C21, C7:C19, C18:C21

SMILES: NCCc1cccc(C(N)=O)c1

Atoms in the order of the SMILES: N20, C9, C15, C7, C19, C6, C21, C18, C10, N8, O23, C4


15
C5H7NO2
C 0.404 0.805 -1.286
H 1.376 -1.394 1.206
C 0.262 -0.010 -0.028
O -2.107 -0.442 2.631
C -1.079 -0.584 2.004
H 2.343 -0.231 0.278
N -0.747 1.158 -1.917
C 1.456 -0.862 0.265
H 1.602 -1.585 -0.537
C -0.833 0.124 0.741
H -0.295 -1.262 2.372
O 1.503 1.138 -1.688
H -1.610 0.694 -1.714
H -0.653 1.636 -2.794
H -1.620 0.812 0.463

Bonds of each atom but hydrogen, with their lengths:
C1: C3 1.506, N7 1.359, O12 1.217
C3: C1 1.506, C8 1.496, C10 1.345
O4: C5 1.212
C5: O4 1.212, C10 1.469, H11 1.100
N7: C1 1.359, H13 1.001, H14 1.003
C8: H2 1.084, C3 1.496, H6 1.089, H9 1.090
C10: C3 1.345, C5 1.469, H15 1.082
O12: C1 1.217

Double bonds: C1=O12, C3=C10, O4=C5

SMILES: C/C(=C\C=O)C(N)=O

Atoms in the order of the SMILES: C8, C3, C10, C5, O4, C1, N7, O12


20
C8H9FO2
H -0.637 -0.443 -1.891
C 0.630 2.041 1.207
O 0.900 1.596 2.297
H 2.136 3.880 2.314
H 0.266 -0.543 1.091
H -0.307 -2.716 0.134
C 0.174 1.257 0.046
O 0.713 3.348 0.900
F -1.505 -5.229 -2.716
C -0.978 -3.117 -1.890
H 1.161 5.188 1.585
C -1.098 -4.434 -1.720
H -0.890 -4.974 -0.808
C -0.539 -2.252 -0.819
C 1.146 4.179 1.981
H -1.215 -2.688 -2.854
H 0.455 4.102 2.816
H -0.039 1.794 -0.868
C -0.407 -0.917 -0.943
C 0.034 -0.075 0.141

Bonds of each atom but hydrogen, with their lengths:
C2: O3 1.208, C7 1.473, O8 1.345
O3: C2 1.208
C7: C2 1.473, H18 1.081, C20 1.343
O8: C2 1.345, C15 1.431
F9: C12 1.338
C10: C12 1.333, C14 1.445, H16 1.081
C12: F9 1.338, C10 1.333, H13 1.080
C14: H6 1.085, C10 1.445, C19 1.347
C15: H4 1.086, O8 1.431, H11 1.084, H17 1.087
C19: H1 1.085, C14 1.347, C20 1.442
C20: H5 1.084, C7 1.343, C19 1.442

Double bonds: C2=O3, C7=C20, C10=C12, C14=C19

SMILES: COC(=O)/C=C/C=C/C=C/F

Atoms in the order of the SMILES: C15, O8, C2, O3, C7, C20, C19, C14, C10, C12, F9